Reaction enthalpies from bond strengths (computed, gas phase, 298.15 K, bond dissociation enthalpies in kcal/mol, ±0.6 kcal/mol)

COc1cc(C=O)on1 + chloromethane (CCl) -> COc1cc(C(C)=O)on1 + hydrogen chloride (Cl): ΔH -15.7 kcal/mol
  broken: C-H in COc1cc(C=O)on1 92.4, C-Cl in chloromethane (CCl) 83.6
  formed: C-C in COc1cc(C(C)=O)on1 88.7, H-Cl in hydrogen chloride (Cl) 103.0

CC(=O)Oc1cc(O)oc1OC(C)=O + hydrogen ([H][H]) -> CC(=O)Oc1ccc(O)o1 + acetic acid (CC(=O)O): ΔH -21.3 kcal/mol
  broken: C-O in CC(=O)Oc1cc(O)oc1OC(C)=O 104.9, H-H in hydrogen ([H][H]) 104.1
  formed: C-H in CC(=O)Oc1ccc(O)o1 121.0, O-H in acetic acid (CC(=O)O) 109.3